# Bonds broken and formed (computed, gas phase, 298.15 K, bond dissociation enthalpies in kcal/mol, from a machine-learned potential, ±0.5 kcal/mol)

COOC[Si](C)(C)C + Cl -> CCl + C[Si](C)(C)COO; broken C-O in COOC[Si](C)(C)C 66.9, Cl-H in Cl 103.0; formed C-Cl in CCl 83.6, O-H in C[Si](C)(C)COO 85.4; ΔH 169.9 - 169.0 = 0.9 kcal/mol